Computed positions (Å) and forces (eV/Å, ±0.009), a distorted molecule. Atoms in the order of the SMILES, hydrogens last

O=C(Cc1ccccc1)[C@H](O)c1ccc(F)cc1:

Energy above the relaxed shape: 5.615 eV

O1: at (-2.203, -0.767, 2.188); force (-0.900, -1.512, 0.129)
C2: at (-1.513, 0.119, 1.768); force (0.983, 1.208, 2.393)
C3: at (-0.079, 0.261, 2.308); force (0.077, -1.157, -2.987)
C4: at (0.753, -0.660, 1.360); force (2.799, 4.957, -1.363)
C5: at (1.842, -0.026, 0.416); force (-5.256, -11.519, 3.560)
C6: at (2.473, -0.928, -0.330); force (4.557, 4.882, -3.739)
C7: at (2.276, -2.233, -0.458); force (-1.111, -2.176, 1.122)
C8: at (1.355, -2.757, 0.339); force (-4.128, -4.801, 2.104)
C9: at (0.565, -1.948, 1.247); force (-1.262, -4.701, 0.305)
C10: at (-2.195, 1.174, 0.899); force (7.565, -0.759, -0.981)
O11: at (-3.362, 0.762, 0.637); force (-5.038, 1.591, -3.093)
C12: at (-1.225, 1.160, -0.403); force (-1.634, 2.845, 0.905)
C13: at (-1.285, 0.092, -1.283); force (1.780, -0.751, -0.998)
C14: at (-0.407, 0.013, -2.417); force (-2.993, -0.665, 2.428)
C15: at (0.320, 1.089, -2.702); force (1.169, 3.081, 1.037)
F16: at (1.068, 1.167, -3.747); force (1.707, -1.069, -3.123)
C17: at (0.431, 2.218, -1.971); force (-3.423, 4.536, 6.173)
C18: at (-0.566, 2.372, -0.684); force (3.065, -4.297, -4.249)
H19: at (0.078, 0.026, 3.340); force (-0.402, -0.268, 0.459)
H20: at (0.279, 1.224, 2.067); force (0.319, 1.364, 0.161)
H21: at (1.937, 0.874, 0.457); force (1.549, 10.216, 0.144)
H22: at (3.297, -0.510, -1.053); force (-1.462, -0.537, 1.382)
H23: at (2.820, -2.887, -1.024); force (1.483, -1.012, -1.712)
H24: at (1.027, -4.066, 0.288); force (1.220, 4.290, 0.165)
H25: at (-0.254, -2.439, 1.884); force (1.378, 0.598, -1.076)
H26: at (-2.000, 2.100, 1.418); force (-0.521, 0.824, 0.095)
H27: at (-3.585, 0.070, 1.190); force (-0.764, -2.460, 1.944)
H28: at (-1.881, -0.739, -0.959); force (-0.233, -0.425, -0.313)
H29: at (-0.354, -0.747, -3.134); force (-0.321, -1.395, -0.510)
H30: at (0.967, 3.217, -2.121); force (-0.436, -2.142, -0.601)
H31: at (-0.554, 3.111, 0.066); force (0.231, 1.252, 0.239)

Bond to hydrogen, length, relaxed length, force on H away from its neighbour:
C3–H19 1.070 1.090 0.443
C3–H20 1.055 1.090 1.316
C5–H21 0.906 1.082 10.318
C6–H22 1.173 1.080 -2.070
C7–H23 1.022 1.081 2.386
C8–H24 1.350 1.081 -4.461
C9–H25 1.148 1.082 -1.836
C10–H26 1.079 1.098 0.659
O11–H27 0.913 0.968 3.227
C13–H28 1.073 1.080 0.364
C14–H29 1.046 1.078 1.347
C17–H30 1.144 1.081 -1.997
C18–H31 1.053 1.082 1.052